Calculated tautomeric equilibria (isolated molecules, 298.15 K, ±0.5 kcal/mol)

| tautomer A | tautomer B | ΔH (A to B) (kcal/mol) | ΔG (A to B) (kcal/mol) | B at equilibrium (%) |
| --- | --- | --- | --- | --- |
| C=C(O)OC(N)C(=O)OCCc1ccccc1 | CC(=O)OC(N)C(=O)OCCc1ccccc1 | -27.0 | -28.3 | >99 |
| C=C(O)OC(=N)C(O)OCCc1ccccc1 | CC(=O)OC(N)C(=O)OCCc1ccccc1 | -40.7 | -42.3 | >99 |
| C=C(O)OC(N)=C(O)OCCc1ccccc1 | CC(=O)OC(N)C(=O)OCCc1ccccc1 | -53.2 | -53.9 | >99 |
| CC(=O)OC(N)=C(O)OCCc1ccccc1 | CC(=O)OC(N)C(=O)OCCc1ccccc1 | -28.2 | -28.3 | >99 |
| CC(=O)OC(=N)C(O)OCCl | CC(=O)OC(N)C(=O)OCCl | -13.8 | -14.0 | >99 |
| CC(=O)OC(N)=C(O)OCCl | CC(=O)OC(N)C(=O)OCCl | -26.2 | -25.7 | >99 |
| C=C(O)OC(N)C(=O)OCCl | CC(=O)OC(N)C(=O)OCCl | -26.1 | -26.6 | >99 |
| C=C(O)OC(=N)C(O)OCCl | CC(=O)OC(N)C(=O)OCCl | -37.3 | -38.2 | >99 |
| CC(=O)OC(N)=C(O)OCN | CC(=O)OC(N)C(=O)OCN | -24.3 | -24.6 | >99 |
| C=C(O)OC(N)C(=O)OCN | CC(=O)OC(N)C(=O)OCN | -27.8 | -28.7 | >99 |
| C=C(O)OC(N)=C(O)OCN | CC(=O)OC(N)C(=O)OCN | -52.4 | -52.8 | >99 |
| C=C(O)OC(=N)C(O)OCN | CC(=O)OC(N)C(=O)OCN | -40.6 | -41.3 | >99 |
| C=C(O)OC(N)=C(O)OCN(C)C | CC(=O)OC(N)C(=O)OCN(C)C | -52.6 | -53.6 | >99 |
| C=C(O)OC(=N)C(O)OCN(C)C | CC(=O)OC(N)C(=O)OCN(C)C | -38.6 | -40.0 | >99 |
| CC(=O)OC(=N)C(O)OCN(C)C | CC(=O)OC(N)C(=O)OCN(C)C | -18.9 | -19.0 | >99 |
| CC(=O)OC(N)=C(O)OCN(C)C | CC(=O)OC(N)C(=O)OCN(C)C | -27.5 | -27.5 | >99 |